# Vibrations (calculated, isolated molecules, harmonic)

## O=CC[C@@H](Br)CCC(F)(F)F, C6H8BrF3O

Vibrational wavenumbers, cm⁻¹: 26, 49, 77, 104, 118, 142, 172, 219, 239, 333, 354, 374, 451, 544, 560, 569, 665, 719, 747, 816, 857, 909, 964, 1002, 1071, 1099, 1112, 1152, 1185, 1210, 1238, 1287, 1290, 1328, 1351, 1362, 1401, 1418, 1440, 1456, 1483, 1497, 1779, 2943, 3039, 3052, 3074, 3079, 3100, 3120, 3134
Zero-point energy: 86.8 kcal/mol
Entropy at 298.15 K (vibrations below 60 cm^-1 counted as 60): 463.7 J/(mol K)
Rotational constants (GHz): 0.881, 0.440, 0.318

## COc1ccc([C@H]2CC[C@@H]([N+](=O)[O-])CC2)cc1, C13H17NO3

Vibrational wavenumbers, cm⁻¹: 21, 28, 40, 84, 112, 141, 170, 197, 226, 253, 278, 307, 316, 356, 378, 400, 426, 453, 486, 516, 532, 539, 640, 646, 707, 727, 743, 790, 804, 817, 827, 842, 857, 906, 932, 942, 953, 960, 978, 1029, 1038, 1054, 1082, 1103, 1110, 1116, 1136, 1164, 1183, 1202, 1205, 1214, 1223, 1254, 1290, 1300, 1316, 1325, 1341, 1345, 1356, 1367, 1379, 1390, 1393, 1398, 1418, 1449, 1480, 1491, 1497, 1504, 1506, 1512, 1518, 1556, 1608, 1627, 1665, 3016, 3022, 3030, 3038, 3050, 3056, 3084, 3090, 3095, 3100, 3108, 3122, 3159, 3175, 3198, 3205, 3220
Zero-point energy: 180.5 kcal/mol
Entropy at 298.15 K (vibrations below 60 cm^-1 counted as 60): 515.2 J/(mol K)
Rotational constants (GHz): 0.906, 0.234, 0.213